Geometry and vibrations, computed (isolated molecules, Å, at the energy minimum):

CO[C@@H]1CCC[C@H]1C=O, C7H12O2

21
C7H12O2
C 1.9296 1.3685 -1.5348
O 0.6240 1.3852 -0.9980
C 0.3913 0.3073 -0.1201
C 0.2917 -1.0717 -0.7727
C -0.5516 -1.8540 0.2290
C -1.6608 -0.8641 0.5995
C -0.9764 0.5084 0.5698
C -0.7668 1.1351 1.9218
O -1.1623 0.6835 2.9690
H 2.6785 1.3629 -0.7368
H 2.0443 2.2717 -2.1265
H 2.0910 0.4980 -2.1749
H 1.1951 0.2876 0.6320
H -0.2474 -0.9629 -1.7173
H 1.2616 -1.5229 -0.9759
H -0.9310 -2.7927 -0.1695
H 0.0473 -2.0881 1.1119
H -2.1036 -1.0630 1.5726
H -2.4519 -0.8989 -0.1487
H -1.5223 1.2375 -0.0336
H -0.1804 2.0725 1.9032

Vibrational wavenumbers, cm⁻¹: 25, 72, 108, 188, 201, 254, 258, 325, 413, 484, 537, 595, 693, 794, 873, 886, 926, 940, 995, 1004, 1032, 1060, 1119, 1137, 1160, 1174, 1188, 1198, 1232, 1265, 1268, 1316, 1333, 1339, 1352, 1384, 1397, 1415, 1481, 1494, 1498, 1502, 1515, 1518, 1777, 2921, 2949, 3001, 3039, 3045, 3054, 3064, 3069, 3107, 3112, 3128, 3143
Zero-point energy: 480.6 kJ/mol
Entropy at 298.15 K (vibrations below 60 cm^-1 counted as 60): 398.4 J/(mol K)
Rotational constants (GHz): 2.355, 1.258, 0.915

OCC[C@@H]1CCNC[C@@H]1N[C@@H]1CNCCC[C@@H]2COCN[C@@H]21, C16H32N4O2

54
C16H32N4O2
O 3.2539 4.6445 1.1691
C 2.8402 4.3259 -0.1559
C 1.7841 3.2451 -0.0767
C 2.2516 1.9662 0.6120
C 3.3673 1.2573 -0.1547
C 3.7909 -0.0210 0.5522
N 2.6367 -0.8987 0.7221
C 1.6175 -0.2513 1.5340
C 1.0827 0.9939 0.8346
N 0.4527 0.7019 -0.4540
C -0.3741 -0.4954 -0.5666
C -0.6650 -0.6118 -2.0678
N -1.7675 -1.4963 -2.4233
C -1.4730 -2.9210 -2.3568
C -1.4333 -3.4508 -0.9254
C -2.5562 -2.8951 -0.0426
C -2.1334 -1.7850 0.9211
C -3.3021 -1.4160 1.8382
O -4.3113 -0.7082 1.1383
C -3.7873 0.5064 0.6157
N -2.6914 0.3282 -0.2926
C -1.6236 -0.4520 0.3335
H 3.8883 5.3604 1.1234
H 2.4218 5.2079 -0.6479
H 3.6929 3.9838 -0.7489
H 0.9209 3.6490 0.4607
H 1.4620 3.0153 -1.0953
H 2.6307 2.2404 1.6015
H 4.2356 1.9114 -0.2498
H 3.0087 1.0106 -1.1553
H 4.5448 -0.5473 -0.0329
H 4.2424 0.2443 1.5219
H 2.9272 -1.7587 1.1675
H 0.8169 -0.9630 1.7371
H 2.0104 0.0806 2.5080
H 0.3783 1.4689 1.5346
H -0.1224 1.4941 -0.7173
H 0.2525 -1.3321 -0.2632
H 0.2757 -0.8881 -2.5608
H -0.9355 0.3853 -2.4193
H -2.0594 -1.2730 -3.3643
H -2.2768 -3.4324 -2.8890
H -0.5309 -3.1705 -2.8653
H -0.4634 -3.2451 -0.4703
H -1.5072 -4.5383 -0.9829
H -2.9574 -3.7028 0.5743
H -3.3803 -2.5456 -0.6660
H -1.3343 -2.1863 1.5583
H -2.9382 -0.7990 2.6715
H -3.7781 -2.3050 2.2499
H -4.6152 0.9962 0.1106
H -3.4436 1.1279 1.4517
H -3.0027 -0.1823 -1.1136
H -1.3229 0.1270 1.2167

Vibrational wavenumbers, cm⁻¹: 22, 36, 43, 64, 92, 98, 117, 136, 139, 172, 194, 208, 221, 235, 244, 263, 284, 306, 315, 333, 347, 363, 378, 410, 416, 432, 444, 459, 491, 531, 543, 547, 573, 599, 635, 673, 721, 768, 780, 797, 810, 826, 844, 861, 875, 898, 902, 906, 910, 923, 938, 955, 974, 986, 998, 1009, 1017, 1024, 1033, 1041, 1061, 1083, 1091, 1098, 1109, 1112, 1118, 1132, 1148, 1151, 1159, 1176, 1184, 1190, 1200, 1205, 1211, 1227, 1228, 1236, 1249, 1269, 1274, 1290, 1295, 1297, 1305, 1318, 1325, 1329, 1337, 1351, 1353, 1356, 1360, 1367, 1372, 1376, 1386, 1389, 1393, 1398, 1412, 1414, 1420, 1420, 1431, 1441, 1454, 1474, 1482, 1487, 1487, 1490, 1498, 1500, 1502, 1503, 1505, 1511, 1512, 1516, 1525, 1532, 2929, 2933, 2946, 2959, 2967, 2980, 2983, 2990, 2995, 3011, 3019, 3029, 3031, 3043, 3044, 3050, 3058, 3067, 3075, 3076, 3079, 3082, 3087, 3092, 3096, 3105, 3127, 3482, 3503, 3528, 3540, 3860
Zero-point energy: 1303.6 kJ/mol
Entropy at 298.15 K (vibrations below 60 cm^-1 counted as 60): 618.3 J/(mol K)
Rotational constants (GHz): 0.456, 0.158, 0.143

OCC[C@@H]1CCNC[C@@H]1N[C@H]1CNCCC[C@@H]2COCN[C@H]21, C16H32N4O2

54
C16H32N4O2
O -1.1407 -1.6125 -4.2815
C -0.2828 -1.8529 -3.1747
C 0.5959 -0.6335 -2.9932
C -0.1655 0.6670 -2.7459
C 0.7960 1.8549 -2.7003
C 0.0511 3.1675 -2.4670
N -0.8456 3.1483 -1.3157
C -1.7472 2.0112 -1.3834
C -1.0449 0.6532 -1.4864
N -0.2045 0.4059 -0.3121
C -0.8371 0.4790 1.0000
C -1.9846 -0.5334 1.2192
N -1.8545 -1.8657 0.6626
C -1.3195 -2.9347 1.4792
C 0.1771 -2.9517 1.7777
C 0.6816 -1.8972 2.7675
C 1.2506 -0.5976 2.1877
C 2.3938 -0.1602 3.1106
O 3.0102 1.0435 2.7163
C 2.0426 2.0816 2.6946
N 0.9547 1.8344 1.8012
C 0.2581 0.5694 2.0685
H -1.6974 -2.3816 -4.4100
H 0.3418 -2.7322 -3.3540
H -0.8766 -2.0457 -2.2743
H 1.3049 -0.8245 -2.1817
H 1.1964 -0.5129 -3.8978
H -0.8458 0.8083 -3.5911
H 1.5234 1.6993 -1.8998
H 1.3521 1.9089 -3.6399
H -0.5584 3.3945 -3.3469
H 0.7543 3.9912 -2.3439
H -0.3020 3.0888 -0.4617
H -2.3680 2.1247 -2.2761
H -2.4238 2.0418 -0.5300
H -1.8323 -0.1075 -1.6070
H 0.2608 -0.4879 -0.4100
H -1.3076 1.4618 1.0661
H -2.8766 -0.0832 0.7747
H -2.1930 -0.6257 2.2876
H -1.4256 -1.8454 -0.2510
H -1.5753 -3.8725 0.9811
H -1.8688 -2.9306 2.4246
H 0.7370 -2.8818 0.8391
H 0.4007 -3.9403 2.1864
H -0.1080 -1.6621 3.4888
H 1.4805 -2.3583 3.3547
H 1.6918 -0.7902 1.2037
H 3.1709 -0.9230 3.1238
H 1.9998 -0.0569 4.1338
H 2.5695 2.9827 2.3940
H 1.6401 2.2100 3.7067
H 1.2896 1.7961 0.8441
H -0.2395 0.6775 3.0412

Vibrational wavenumbers, cm⁻¹: 21, 26, 43, 48, 62, 86, 96, 124, 154, 173, 188, 200, 230, 231, 264, 266, 277, 300, 320, 329, 330, 344, 363, 397, 408, 421, 436, 483, 487, 508, 514, 520, 557, 572, 590, 660, 677, 691, 772, 773, 791, 804, 829, 848, 866, 870, 893, 904, 909, 928, 938, 956, 960, 970, 995, 998, 1010, 1023, 1034, 1057, 1070, 1081, 1092, 1100, 1110, 1113, 1121, 1128, 1138, 1141, 1149, 1156, 1179, 1193, 1202, 1210, 1221, 1230, 1233, 1244, 1248, 1266, 1269, 1292, 1297, 1298, 1312, 1315, 1325, 1341, 1344, 1350, 1357, 1363, 1364, 1368, 1379, 1384, 1389, 1392, 1398, 1400, 1404, 1410, 1413, 1417, 1419, 1421, 1453, 1474, 1480, 1482, 1484, 1486, 1488, 1492, 1496, 1501, 1502, 1508, 1511, 1513, 1515, 1526, 2939, 2949, 2990, 2997, 2998, 3006, 3008, 3010, 3018, 3018, 3020, 3021, 3024, 3033, 3037, 3041, 3045, 3056, 3057, 3064, 3068, 3068, 3074, 3087, 3093, 3094, 3130, 3496, 3502, 3519, 3558, 3857
Zero-point energy: 1300.1 kJ/mol
Entropy at 298.15 K (vibrations below 60 cm^-1 counted as 60): 627.6 J/(mol K)
Rotational constants (GHz): 0.343, 0.222, 0.170

Nc1ccc([C@@H]2C(=O)NC(=O)[C@@H]2CC(=O)O)cc1, C12H12N2O4

30
C12H12N2O4
N -2.9961 -2.8284 -1.3657
C -1.8484 -2.0820 -1.1015
C -1.1344 -2.2714 0.0839
C -0.0246 -1.4906 0.3696
C 0.4054 -0.4967 -0.5102
C 1.5795 0.3975 -0.1892
C 2.7150 -0.4148 0.4251
O 3.4085 -1.2388 -0.1101
N 2.7972 -0.0630 1.7655
C 1.9483 0.9610 2.1425
O 1.7999 1.3650 3.2682
C 1.2925 1.4840 0.8764
C -0.1509 1.8794 1.1058
C -0.7123 2.6107 -0.0794
O -0.0847 2.9589 -1.0471
O -2.0269 2.8529 0.0622
C -0.3106 -0.3125 -1.6906
C -1.4219 -1.0904 -1.9859
H -3.0230 -3.7254 -0.9111
H -3.2287 -2.9038 -2.3415
H -1.4497 -3.0359 0.7819
H 0.5128 -1.6711 1.2931
H 1.9380 0.8465 -1.1125
H 3.4309 -0.5116 2.4074
H 1.8535 2.3819 0.6054
H -0.2201 2.5315 1.9778
H -0.7840 1.0157 1.3082
H -2.3051 3.3263 -0.7319
H 0.0026 0.4544 -2.3867
H -1.9626 -0.9293 -2.9096

Vibrational wavenumbers, cm⁻¹: 28, 39, 41, 62, 84, 114, 138, 152, 183, 225, 262, 286, 320, 365, 382, 411, 416, 446, 508, 515, 526, 584, 614, 626, 631, 644, 651, 654, 668, 704, 729, 756, 815, 831, 838, 852, 883, 910, 930, 958, 968, 974, 1032, 1042, 1094, 1146, 1149, 1172, 1182, 1206, 1218, 1225, 1238, 1281, 1293, 1311, 1325, 1350, 1353, 1366, 1370, 1377, 1440, 1463, 1475, 1560, 1633, 1658, 1676, 1800, 1808, 1842, 3053, 3067, 3112, 3113, 3162, 3172, 3183, 3191, 3570, 3621, 3673, 3773
Zero-point energy: 613.0 kJ/mol
Entropy at 298.15 K (vibrations below 60 cm^-1 counted as 60): 533.2 J/(mol K)
Rotational constants (GHz): 0.528, 0.359, 0.265